Bond lengths and angles (calculated, isolated molecules, atoms numbered as in the SMILES, hydrogens last):

Nc1cccc(C(=O)NCBr)c1:

{"bond": "N1-C2", "length_angstrom": 1.392}
{"bond": "C2:C3", "length_angstrom": 1.398}
{"bond": "C3:C4", "length_angstrom": 1.387}
{"bond": "C4:C5", "length_angstrom": 1.391}
{"bond": "C5:C6", "length_angstrom": 1.395}
{"bond": "C6-C7", "length_angstrom": 1.493}
{"bond": "C7=O8", "length_angstrom": 1.215}
{"bond": "C7-N9", "length_angstrom": 1.375}
{"bond": "N9-C10", "length_angstrom": 1.408}
{"bond": "C10-Br11", "length_angstrom": 1.979}
{"bond": "C6:C12", "length_angstrom": 1.391}
{"bond": "C12:C2", "length_angstrom": 1.394}
{"bond": "N1-H13", "length_angstrom": 1.006}
{"bond": "N1-H14", "length_angstrom": 1.006}
{"bond": "C3-H15", "length_angstrom": 1.082}
{"bond": "C4-H16", "length_angstrom": 1.081}
{"bond": "C5-H17", "length_angstrom": 1.081}
{"bond": "N9-H18", "length_angstrom": 1.003}
{"bond": "C10-H19", "length_angstrom": 1.082}
{"bond": "C10-H20", "length_angstrom": 1.082}
{"bond": "C12-H21", "length_angstrom": 1.082}

{"angle": "N1-C2-C3", "value_degrees": 120.6}
{"angle": "N1-C2-C12", "value_degrees": 120.5}
{"angle": "C3-C2-C12", "value_degrees": 118.8}
{"angle": "C2-C3-C4", "value_degrees": 120.4}
{"angle": "C3-C4-C5", "value_degrees": 120.7}
{"angle": "C4-C5-C6", "value_degrees": 119.0}
{"angle": "C5-C6-C7", "value_degrees": 122.8}
{"angle": "C5-C6-C12", "value_degrees": 120.4}
{"angle": "C7-C6-C12", "value_degrees": 116.8}
{"angle": "C6-C7-O8", "value_degrees": 122.6}
{"angle": "C6-C7-N9", "value_degrees": 115.6}
{"angle": "O8-C7-N9", "value_degrees": 121.7}
{"angle": "C7-N9-C10", "value_degrees": 121.0}
{"angle": "N9-C10-Br11", "value_degrees": 112.6}

C=CC[C@H]1C[C@H]1OC(F)(F)F:

{"bond": "C1=C2", "length_angstrom": 1.332}
{"bond": "C2-C3", "length_angstrom": 1.498}
{"bond": "C3-C4", "length_angstrom": 1.510}
{"bond": "C4-C5", "length_angstrom": 1.509}
{"bond": "C5-C6", "length_angstrom": 1.496}
{"bond": "C6-O7", "length_angstrom": 1.418}
{"bond": "O7-C8", "length_angstrom": 1.341}
{"bond": "C8-F9", "length_angstrom": 1.336}
{"bond": "C8-F10", "length_angstrom": 1.321}
{"bond": "C8-F11", "length_angstrom": 1.337}
{"bond": "C6-C4", "length_angstrom": 1.491}
{"bond": "C1-H12", "length_angstrom": 1.080}
{"bond": "C1-H13", "length_angstrom": 1.082}
{"bond": "C2-H14", "length_angstrom": 1.085}
{"bond": "C3-H15", "length_angstrom": 1.091}
{"bond": "C3-H16", "length_angstrom": 1.091}
{"bond": "C4-H17", "length_angstrom": 1.082}
{"bond": "C5-H18", "length_angstrom": 1.080}
{"bond": "C5-H19", "length_angstrom": 1.079}
{"bond": "C6-H20", "length_angstrom": 1.079}

{"angle": "C1-C2-C3", "value_degrees": 124.3}
{"angle": "C2-C3-C4", "value_degrees": 111.6}
{"angle": "C3-C4-C5", "value_degrees": 120.1}
{"angle": "C3-C4-C6", "value_degrees": 120.0}
{"angle": "C5-C4-C6", "value_degrees": 59.8}
{"angle": "C4-C5-C6", "value_degrees": 59.5}
{"angle": "C5-C6-O7", "value_degrees": 118.7}
{"angle": "C5-C6-C4", "value_degrees": 60.7}
{"angle": "O7-C6-C4", "value_degrees": 115.3}
{"angle": "C6-O7-C8", "value_degrees": 115.0}
{"angle": "O7-C8-F9", "value_degrees": 112.9}
{"angle": "O7-C8-F10", "value_degrees": 108.0}
{"angle": "O7-C8-F11", "value_degrees": 112.5}
{"angle": "F9-C8-F10", "value_degrees": 108.2}

COCNCC(F)(F)F:

{"bond": "C1-O2", "length_angstrom": 1.410}
{"bond": "O2-C3", "length_angstrom": 1.419}
{"bond": "C3-N4", "length_angstrom": 1.422}
{"bond": "N4-C5", "length_angstrom": 1.447}
{"bond": "C5-C6", "length_angstrom": 1.507}
{"bond": "C6-F7", "length_angstrom": 1.342}
{"bond": "C6-F8", "length_angstrom": 1.339}
{"bond": "C6-F9", "length_angstrom": 1.332}
{"bond": "C1-H10", "length_angstrom": 1.094}
{"bond": "C1-H11", "length_angstrom": 1.094}
{"bond": "C1-H12", "length_angstrom": 1.085}
{"bond": "C3-H13", "length_angstrom": 1.094}
{"bond": "C3-H14", "length_angstrom": 1.096}
{"bond": "N4-H15", "length_angstrom": 1.011}
{"bond": "C5-H16", "length_angstrom": 1.089}
{"bond": "C5-H17", "length_angstrom": 1.092}

{"angle": "C1-O2-C3", "value_degrees": 111.3}
{"angle": "O2-C3-N4", "value_degrees": 111.2}
{"angle": "C3-N4-C5", "value_degrees": 113.9}
{"angle": "N4-C5-C6", "value_degrees": 109.9}
{"angle": "C5-C6-F7", "value_degrees": 111.1}
{"angle": "C5-C6-F8", "value_degrees": 110.5}
{"angle": "C5-C6-F9", "value_degrees": 112.8}
{"angle": "F7-C6-F8", "value_degrees": 107.3}
{"angle": "F7-C6-F9", "value_degrees": 107.3}
{"angle": "F8-C6-F9", "value_degrees": 107.5}

C#CCNC(=O)NCCl:

{"bond": "C1#C2", "length_angstrom": 1.204}
{"bond": "C2-C3", "length_angstrom": 1.460}
{"bond": "C3-N4", "length_angstrom": 1.456}
{"bond": "N4-C5", "length_angstrom": 1.369}
{"bond": "C5=O6", "length_angstrom": 1.214}
{"bond": "C5-N7", "length_angstrom": 1.386}
{"bond": "N7-C8", "length_angstrom": 1.402}
{"bond": "C8-Cl9", "length_angstrom": 1.833}
{"bond": "C1-H10", "length_angstrom": 1.061}
{"bond": "C3-H11", "length_angstrom": 1.088}
{"bond": "C3-H12", "length_angstrom": 1.092}
{"bond": "N4-H13", "length_angstrom": 1.008}
{"bond": "N7-H14", "length_angstrom": 1.005}
{"bond": "C8-H15", "length_angstrom": 1.084}
{"bond": "C8-H16", "length_angstrom": 1.082}

{"angle": "C1-C2-C3", "value_degrees": 178.9}
{"angle": "C2-C3-N4", "value_degrees": 110.0}
{"angle": "C3-N4-C5", "value_degrees": 116.3}
{"angle": "N4-C5-O6", "value_degrees": 123.6}
{"angle": "N4-C5-N7", "value_degrees": 115.0}
{"angle": "O6-C5-N7", "value_degrees": 121.3}
{"angle": "C5-N7-C8", "value_degrees": 125.1}
{"angle": "N7-C8-Cl9", "value_degrees": 114.3}